**Enthalpies of homolysis, computed (gas phase, 298.15 K, ±2 kJ/mol)**

O=C(CC(O)CCl)CC(F)(F)F:

bond,radicals formed,enthalpy of homolysis (kJ/mol)
C-F,O=C(C[C](F)F)CC(O)CCl + [F] (fluorine atom),528.7
O-H,[O]C(CCl)CC(=O)CC(F)(F)F + [H] (hydrogen atom),455.4
C-H,O=C([CH]C(F)(F)F)CC(O)CCl + [H] (hydrogen atom),415.6
C-H,O=C(CC(O)[CH]Cl)CC(F)(F)F + [H] (hydrogen atom),414.1
C-O,O=C(C[CH]CCl)CC(F)(F)F + [OH] (hydroxyl radical),404.2
C-H,O=C([CH]C(O)CCl)CC(F)(F)F + [H] (hydrogen atom),392.1
C-H,O=C(C[C](O)CCl)CC(F)(F)F + [H] (hydrogen atom),385.3
C-C,[CH2]C(=O)CC(O)CCl + F[C](F)F,381.2
C-C,O=[C]CC(F)(F)F + [CH2]C(O)CCl,359.3
C-C,O=C(C[CH]O)CC(F)(F)F + [CH2]Cl,358.5
C-Cl,[CH2]C(O)CC(=O)CC(F)(F)F + [Cl] (chlorine atom),357.2
C-C,O=[C]CC(O)CCl + [CH2]C(F)(F)F,353.5
C-C,[CH2]C(=O)CC(F)(F)F + O[CH]CCl,336.6

COCC1C=CC(P(C)C)C=C1:

bond,radicals formed,enthalpy of homolysis (kJ/mol)
C-H,COCC1[C]=CC(P(C)C)C=C1 + [H] (hydrogen atom),459.8
C-H,COCC1C=[C]C(P(C)C)C=C1 + [H] (hydrogen atom),456.6
C-H,[CH2]P(C)C1C=CC(COC)C=C1 + [H] (hydrogen atom),404.7
C-H,[CH2]OCC1C=CC(P(C)C)C=C1 + [H] (hydrogen atom),403.1
C-H,CO[CH]C1C=CC(P(C)C)C=C1 + [H] (hydrogen atom),399.4
C-O,C[O] (methoxy radical) + [CH2]C1C=CC(P(C)C)C=C1,363.0
C-O,[CH3] (methyl radical) + CP(C)C1C=CC(C[O])C=C1,349.8
C-H,COCC1C=C[C](P(C)C)C=C1 + [H] (hydrogen atom),317.0
C-H,COC[C]1C=CC(P(C)C)C=C1 + [H] (hydrogen atom),310.1
C-P,COCC1C=CC([P]C)C=C1 + [CH3] (methyl radical),309.7
C-C,[CH2]OC + CP(C)C1C=C[CH]C=C1,255.4
C-P,COCC1C=C[CH]C=C1 + C[P]C,207.5

C=CC1CC(C(C)(C)C)C(=O)O1:

bond,radicals formed,enthalpy of homolysis (kJ/mol)
C-H,[CH]=CC1CC(C(C)(C)C)C(=O)O1 + [H] (hydrogen atom),467.2
C-H,C=[C]C1CC(C(C)(C)C)C(=O)O1 + [H] (hydrogen atom),457.9
C-H,[CH2]C(C)(C)C1CC(C=C)OC1=O + [H] (hydrogen atom),426.3
C-C,[CH]=C (vinyl radical) + CC(C)(C)C1C[CH]OC1=O,415.8
C-H,C=CC1[CH]C(C(C)(C)C)C(=O)O1 + [H] (hydrogen atom),413.9
C-H,C=CC1C[C](C(C)(C)C)C(=O)O1 + [H] (hydrogen atom),384.9
C-C,C=CC1CC([C](C)C)C(=O)O1 + [CH3] (methyl radical),363.6
C-H,C=C[C]1CC(C(C)(C)C)C(=O)O1 + [H] (hydrogen atom),342.9
C-C,C=CC1C[CH]C(=O)O1 + C[C](C)C (tert-butyl radical),342.7